Bond lengths and angles, computed (gas phase, atoms numbered as in the SMILES, hydrogens last)

O=C(Cc1ccc([N+](=O)[O-])cc1)OO[N+](=O)[O-]

bond,length (Å)
O1=C2,1.188
C2-C3,1.506
C3-C4,1.510
C4:C5,1.395
C5:C6,1.387
C6:C7,1.386
C7-N8,1.469
N8=O9,1.222
N8-O10,1.222
C7:C11,1.385
C11:C12,1.388
C2-O13,1.390
O13-O14,1.405
O14-N15,1.497
N15=O16,1.187
N15-O17,1.187
C12:C4,1.393

angle,value (degrees)
O1-C2-C3,128.0
O1-C2-O13,124.0
C3-C2-O13,107.9
C2-C3-C4,108.8
C3-C4-C5,119.9
C3-C4-C12,120.4
C5-C4-C12,119.7
C4-C5-C6,120.5
C5-C6-C7,118.4
C6-C7-N8,118.8
C6-C7-C11,122.4
N8-C7-C11,118.7
C7-N8-O9,117.5
C7-N8-O10,117.5

O=C(N/C=C\[C@@H]1CCCC[C@H]1OC1CCCC1)C1CCCC1

bond,length (Å)
O1=C2,1.219
C2-N3,1.368
N3-C4,1.392
C4=C5,1.338
C5-C6,1.505
C6-C7,1.532
C7-C8,1.522
C8-C9,1.523
C9-C10,1.524
C10-C11,1.523
C11-O12,1.425
O12-C13,1.427
C13-C14,1.529
C14-C15,1.527
C15-C16,1.527
C16-C17,1.536
C2-C18,1.513
C18-C19,1.542
C19-C20,1.527
C20-C21,1.525
C21-C22,1.531
C11-C6,1.530
C17-C13,1.548
C22-C18,1.557

angle,value (degrees)
O1-C2-N3,122.7
O1-C2-C18,122.5
N3-C2-C18,114.8
C2-N3-C4,122.6
N3-C4-C5,123.4
C4-C5-C6,125.8
C5-C6-C7,109.7
C5-C6-C11,113.5
C7-C6-C11,110.2
C6-C7-C8,112.8
C7-C8-C9,110.6
C8-C9-C10,110.3
C9-C10-C11,111.7
C10-C11-O12,110.0

COc1ccc(CCc2ccc(F)cc2)cc1

bond,length (Å)
C1-O2,1.413
O2-C3,1.361
C3:C4,1.396
C4:C5,1.384
C5:C6,1.399
C6-C7,1.503
C7-C8,1.540
C8-C9,1.503
C9:C10,1.395
C10:C11,1.391
C11:C12,1.382
C12-F13,1.345
C12:C14,1.382
C14:C15,1.391
C6:C16,1.389
C16:C17,1.396
C17:C3,1.391
C15:C9,1.395

angle,value (degrees)
C1-O2-C3,116.8
O2-C3-C4,115.8
O2-C3-C17,124.5
C4-C3-C17,119.7
C3-C4-C5,119.9
C4-C5-C6,121.4
C5-C6-C7,120.5
C5-C6-C16,117.8
C7-C6-C16,121.6
C6-C7-C8,112.4
C7-C8-C9,112.4
C8-C9-C10,120.4
C8-C9-C15,121.1
C10-C9-C15,118.4

NNc1cc([C@@H](CO)[C@@H]2CSC[C@@H]2NO)c[nH]1

bond,length (Å)
N1-N2,1.424
N2-C3,1.402
C3:C4,1.374
C4:C5,1.430
C5-C6,1.503
C6-C7,1.526
C7-O8,1.413
C6-C9,1.534
C9-C10,1.533
C10-S11,1.827
S11-C12,1.823
C12-C13,1.524
C13-N14,1.461
N14-O15,1.442
C5:C16,1.376
C16:N17,1.380
N17:C3,1.358
C13-C9,1.530

angle,value (degrees)
N1-N2-C3,112.1
N2-C3-C4,130.9
N2-C3-N17,120.3
C4-C3-N17,108.7
C3-C4-C5,106.9
C4-C5-C6,125.9
C4-C5-C16,107.1
C6-C5-C16,127.0
C5-C6-C7,110.6
C5-C6-C9,111.3
C7-C6-C9,110.5
C6-C7-O8,112.4
C6-C9-C10,113.5
C6-C9-C13,114.5